Conformers (computed, gas phase, atoms numbered as in the SMILES, hydrogens last, machine-learned potential, ±0.4 kJ/mol)

O[C@@H](Cl)c1cc(Cl)ccn1:

conformer: shape | ΔE (kJ/mol)
- 1: H11-O1-C2-Cl3 -94°; O1-C2-C4-C5 162°; hydrogen bond O1-H···N10 2.02 Å | 0.00
- 2: H11-O1-C2-Cl3 59°; O1-C2-C4-C5 -30° | 11.51

CC(=O)Oc1ccc(CO)cn1:

- 1: C1-C2-O4-C5 -178°; C2-O4-C5-C6 -68°; C7-C8-C9-O10 52°; C8-C9-O10-H20 58° | 0.00
- 2: C1-C2-O4-C5 177°; C2-O4-C5-C6 78°; C7-C8-C9-O10 -52°; C8-C9-O10-H20 -58° | 0.02
- 3: C1-C2-O4-C5 179°; C2-O4-C5-C6 67°; C7-C8-C9-O10 57°; C8-C9-O10-H20 57° | 0.35
- 4: C1-C2-O4-C5 178°; C2-O4-C5-C6 63°; C7-C8-C9-O10 25°; C8-C9-O10-H20 -174° | 3.89
- 5: C1-C2-O4-C5 175°; C2-O4-C5-C6 91°; C7-C8-C9-O10 175°; C8-C9-O10-H20 178° | 5.73

CSc1cc(C(=O)CCl)c(Br)c(C#N)c1C(=O)C(=O)C(F)F:

- 1: C1-S2-C3-C4 -70°; C4-C5-C6-O7 48°; C5-C6-C8-Cl9 33°; C12-C15-C16-O17 -42°; C15-C16-C18-O19 -47° | 0.00
- 2: C1-S2-C3-C4 70°; C4-C5-C6-O7 49°; C5-C6-C8-Cl9 31°; C12-C15-C16-O17 41°; C15-C16-C18-O19 46° | 0.13
- 3: C1-S2-C3-C4 103°; C4-C5-C6-O7 -49°; C5-C6-C8-Cl9 -32°; C12-C15-C16-O17 -59°; C15-C16-C18-O19 -32° | 4.96
- 4: C1-S2-C3-C4 -104°; C4-C5-C6-O7 50°; C5-C6-C8-Cl9 33°; C12-C15-C16-O17 58°; C15-C16-C18-O19 36° | 8.11

N#C[C@@H](CCF)c1cccs1:

- 1: C2-C3-C4-C5 -177°; C3-C4-C5-F6 59°; C2-C3-C7-C8 128° | 0.00
- 2: C2-C3-C4-C5 -62°; C3-C4-C5-F6 -62°; C2-C3-C7-C8 120° | 1.42
- 3: C2-C3-C4-C5 64°; C3-C4-C5-F6 -180°; C2-C3-C7-C8 -5° | 4.22
- 4: C2-C3-C4-C5 -60°; C3-C4-C5-F6 -179°; C2-C3-C7-C8 118° | 8.64
- 5: C2-C3-C4-C5 65°; C3-C4-C5-F6 -179°; C2-C3-C7-C8 163° | 9.20

CC(=O)Oc1cc(N(C)C)cc(CN)n1:

- 1: C1-C2-O4-C5 -172°; C2-O4-C5-C6 -104°; C6-C7-N8-C9 12°; C11-C12-C13-N14 123°; C12-C13-N14-H29 -61° | 0.00
- 2: C1-C2-O4-C5 172°; C2-O4-C5-C6 99°; C6-C7-N8-C9 -166°; C11-C12-C13-N14 -17°; C12-C13-N14-H29 169° | 2.15
- 3: C1-C2-O4-C5 173°; C2-O4-C5-C6 101°; C6-C7-N8-C9 11°; C11-C12-C13-N14 128°; C12-C13-N14-H29 51° | 4.28
- 4: C1-C2-O4-C5 -21°; C2-O4-C5-C6 133°; C6-C7-N8-C9 -169°; C11-C12-C13-N14 126°; C12-C13-N14-H29 -62° | 9.97
- 5: C1-C2-O4-C5 -19°; C2-O4-C5-C6 127°; C6-C7-N8-C9 -168°; C11-C12-C13-N14 -137°; C12-C13-N14-H29 -172° | 12.11

OB(O)[SiH2]OCCCl:

- 1: H9-O1-B2-O3 0°; O1-B2-O3-H10 180°; O1-B2-Si4-O5 -171°; B2-Si4-O5-C6 -165°; Si4-O5-C6-C7 170° | 0.00
- 2: H9-O1-B2-O3 0°; O1-B2-O3-H10 180°; O1-B2-Si4-O5 -179°; B2-Si4-O5-C6 179°; Si4-O5-C6-C7 -100° | 1.71
- 3: H9-O1-B2-O3 -180°; O1-B2-O3-H10 180°; O1-B2-Si4-O5 -1°; B2-Si4-O5-C6 -179°; Si4-O5-C6-C7 170° | 10.33
- 4: H9-O1-B2-O3 -179°; O1-B2-O3-H10 -178°; O1-B2-Si4-O5 21°; B2-Si4-O5-C6 71°; Si4-O5-C6-C7 99° | 19.42
- 5: H9-O1-B2-O3 1°; O1-B2-O3-H10 0°; O1-B2-Si4-O5 178°; B2-Si4-O5-C6 -172°; Si4-O5-C6-C7 -92° | 24.10